Vibrations of CC(=O)CCO[SiH2]F, C4H9FO2Si, computed (gas phase, harmonic):

Frequencies (harmonic, cm-1): 23, 56, 90, 111, 135, 191, 281, 305, 362, 463, 474, 605, 699, 739, 767, 777, 854, 882, 958, 964, 988, 992, 1043, 1109, 1178, 1205, 1237, 1314, 1386, 1408, 1423, 1447, 1472, 1486, 1515, 1775, 2305, 2313, 3033, 3043, 3058, 3091, 3115, 3116, 3165
Zero-point energy: 81.4 kcal/mol
Entropy at 298.15 K (vibrations below 60 cm^-1 counted as 60): 412.7 J/(mol K)
Rotational constants (GHz): 2.419, 1.344, 1.043